## Bond dissociation enthalpies of C=Cc1cc(C(C)(C)C)on1 (computed, gas phase, 298.15 K, from a machine-learned potential, ±2 kJ/mol)

| bond | radicals formed | bond dissociation enthalpy (kJ/mol) |
| --- | --- | --- |
| C-C | [CH]=C (vinyl radical) + CC(C)(C)c1c[c]no1 | 508 |
| C-H | C=Cc1[c]c(C(C)(C)C)on1 + [H] (hydrogen atom) | 505 |
| C-H | [CH]=Cc1cc(C(C)(C)C)on1 + [H] (hydrogen atom) | 467 |
| C-C | C=Cc1c[c]on1 + C[C](C)C (tert-butyl radical) | 457 |
| C-H | C=[C]c1cc(C(C)(C)C)on1 + [H] (hydrogen atom) | 452 |
| C-H | [CH2]C(C)(C)c1cc(C=C)no1 + [H] (hydrogen atom) | 432 |
| C-C | C=Cc1cc([C](C)C)on1 + [CH3] (methyl radical) | 315 |